# Acidities of O=C(CC1CO1)OO, computed (gas phase, 298.15 K, from a machine-learned potential, ±1.9 kJ/mol)

ion formed: atom | deprotonation enthalpy (kJ/mol)
- O=C([CH-]C1CO1)OO: C | 1459.1
- O=C(CC1CO1)O[O-]: O | 1461.4